## Geometry and vibrations, computed (isolated molecules, Å, at the energy minimum)

### COC(=O)/C=C/c1ccc([C@](C)(F)[C@@H]2COCC[C@H]2[N+](=O)[O-])cc1, C17H20FNO5

44
COC(=O)/C=C/c1ccc([C@](C)(F)[C@@H]2COCC[C@H]2[N+](=O)[O-])cc1
C -3.7384 -4.6845 -5.4446
O -2.9090 -4.2694 -4.3557
C -2.5494 -2.9735 -4.3971
O -2.8911 -2.2178 -5.2742
C -1.7007 -2.6308 -3.2405
C -1.2547 -1.3769 -3.0934
C -0.4155 -0.8701 -2.0094
C 0.0341 -1.6680 -0.9547
C 0.8195 -1.1358 0.0573
C 1.1744 0.2116 0.0419
C 2.0327 0.8101 1.1353
C 3.3126 1.3780 0.5419
F 2.4277 -0.2273 1.9959
C 1.2666 1.8277 2.0061
C 2.2205 2.4873 3.0143
O 1.5678 3.3813 3.8879
C 0.6217 2.7039 4.6877
C -0.4794 2.1366 3.8175
C 0.1126 1.1880 2.7789
N -1.0390 0.7998 1.8874
O -1.5370 -0.2998 2.0707
O -1.4429 1.6331 1.0919
C 0.7364 1.0133 -1.0115
C -0.0486 0.4792 -2.0204
H -4.6674 -4.1207 -5.4473
H -3.9289 -5.7386 -5.2803
H -3.2265 -4.5276 -6.3903
H -1.4781 -3.4267 -2.5454
H -1.5478 -0.6613 -3.8538
H -0.2355 -2.7138 -0.9122
H 1.1498 -1.7659 0.8687
H 4.0274 1.6193 1.3244
H 3.1014 2.2764 -0.0360
H 3.7557 0.6376 -0.1199
H 0.8561 2.6031 1.3563
H 2.9639 3.0791 2.4894
H 2.7369 1.7107 3.5913
H 1.1174 1.9074 5.2568
H 0.2238 3.4328 5.3890
H -0.9806 2.9553 3.3009
H -1.2142 1.6019 4.4206
H 0.4296 0.2559 3.2404
H 0.9886 2.0649 -1.0399
H -0.3926 1.1141 -2.8260

Vibrational wavenumbers, cm⁻¹: 11, 14, 31, 40, 62, 69, 88, 91, 100, 138, 150, 152, 173, 178, 206, 214, 244, 253, 271, 280, 307, 325, 344, 355, 362, 389, 399, 407, 443, 486, 495, 513, 540, 557, 581, 629, 647, 714, 721, 730, 761, 765, 773, 831, 843, 850, 854, 888, 899, 910, 926, 955, 960, 967, 970, 989, 1014, 1024, 1035, 1036, 1053, 1071, 1105, 1124, 1133, 1140, 1174, 1186, 1195, 1202, 1208, 1212, 1224, 1226, 1236, 1268, 1293, 1293, 1317, 1328, 1331, 1333, 1347, 1357, 1359, 1378, 1380, 1404, 1410, 1414, 1430, 1443, 1478, 1490, 1490, 1496, 1504, 1508, 1511, 1520, 1552, 1610, 1614, 1662, 1694, 1777, 2991, 3002, 3055, 3056, 3065, 3074, 3108, 3121, 3128, 3134, 3139, 3146, 3151, 3162, 3176, 3180, 3192, 3193, 3210, 3221
Zero-point energy: 933 kJ/mol
Entropy at 298.15 K (vibrations below 60 cm^-1 counted as 60): 663.6 J/(mol K)
Rotational constants (GHz): 0.628, 0.094, 0.089

### COC(=O)/C=C\c1ccc([C@](C)(F)[C@H]2COCC[C@H]2[N+](=O)[O-])cc1, C17H20FNO5

44
COC(=O)/C=C\c1ccc([C@](C)(F)[C@H]2COCC[C@H]2[N+](=O)[O-])cc1
C -3.6812 -6.3037 -1.0275
O -2.4964 -6.2009 -0.2336
C -1.9354 -4.9759 -0.2274
O -2.4059 -4.0486 -0.8438
C -0.7312 -5.0063 0.6216
C 0.1959 -4.0603 0.8746
C 0.4221 -2.6753 0.4561
C -0.4191 -1.9074 -0.3609
C -0.0798 -0.6020 -0.6820
C 1.0950 -0.0170 -0.2062
C 1.4389 1.4100 -0.5788
C 1.6448 1.5377 -2.0786
F 2.6601 1.7338 0.0249
C 0.3889 2.3790 -0.0179
C 0.2268 2.2666 1.4978
O -0.8739 3.0451 1.9308
C -0.6390 4.4256 1.7222
C -0.4783 4.7274 0.2396
C 0.5567 3.8408 -0.4526
N 1.9435 4.3680 -0.1812
O 2.2736 4.5539 0.9793
O 2.6460 4.6019 -1.1533
C 1.9357 -0.7706 0.6060
C 1.5980 -2.0778 0.9289
H -3.9912 -7.3395 -0.9532
H -3.4695 -6.0375 -2.0596
H -4.4528 -5.6427 -0.6415
H -0.5834 -5.9637 1.1008
H 0.9770 -4.4061 1.5444
H -1.3310 -2.3373 -0.7389
H -0.7498 -0.0365 -1.3170
H 2.0303 2.5226 -2.3312
H 0.7063 1.3682 -2.6050
H 2.3609 0.7861 -2.4041
H -0.5717 2.0803 -0.4487
H 1.1422 2.5767 2.0076
H 0.0012 1.2386 1.7701
H 0.2426 4.7444 2.2803
H -1.5109 4.9457 2.1127
H -1.4300 4.5346 -0.2583
H -0.2311 5.7786 0.0853
H 0.4667 3.9299 -1.5308
H 2.8479 -0.3358 0.9845
H 2.2608 -2.6506 1.5646

Vibrational wavenumbers, cm⁻¹: 9, 28, 38, 40, 52, 71, 86, 103, 122, 150, 159, 161, 180, 184, 222, 228, 245, 257, 263, 298, 311, 332, 343, 360, 380, 383, 405, 428, 441, 489, 511, 532, 556, 584, 602, 608, 658, 701, 725, 754, 768, 783, 788, 816, 834, 841, 861, 875, 881, 890, 916, 947, 963, 980, 984, 987, 1014, 1020, 1038, 1042, 1050, 1066, 1104, 1114, 1140, 1149, 1153, 1178, 1186, 1202, 1214, 1218, 1222, 1235, 1252, 1255, 1282, 1293, 1317, 1323, 1337, 1351, 1354, 1366, 1375, 1382, 1405, 1414, 1417, 1430, 1439, 1467, 1476, 1488, 1490, 1496, 1505, 1508, 1514, 1516, 1550, 1606, 1612, 1658, 1676, 1770, 3037, 3049, 3050, 3052, 3055, 3064, 3100, 3120, 3127, 3129, 3134, 3137, 3146, 3150, 3173, 3176, 3180, 3196, 3221, 3251
Zero-point energy: 935 kJ/mol
Entropy at 298.15 K (vibrations below 60 cm^-1 counted as 60): 656.5 J/(mol K)
Rotational constants (GHz): 0.572, 0.092, 0.088

### COC(=O)/C=C\c1nc(O)nnc1S(N)(=O)=O, C7H8N4O5S

25
COC(=O)/C=C\c1nc(O)nnc1S(N)(=O)=O
C 2.9685 -1.3758 -2.0700
O 2.3982 -1.8956 -0.8621
C 1.1419 -1.5078 -0.6400
O 0.4873 -0.8454 -1.4095
C 0.6585 -2.0005 0.6707
C -0.4450 -1.5086 1.2338
C -1.2625 -0.4356 0.6241
N -2.4284 -0.7636 0.1078
C -3.1000 0.2458 -0.4551
O -4.2708 -0.0772 -0.9946
N -2.7348 1.5201 -0.5331
N -1.5857 1.8571 0.0494
C -0.8623 0.9207 0.6201
S 0.6235 1.4584 1.4521
N 0.5868 3.0761 1.4126
O 0.4662 1.0549 2.8093
O 1.7418 1.0447 0.6743
H 2.3812 -1.6900 -2.9285
H 3.9713 -1.7829 -2.1166
H 2.9922 -0.2903 -2.0245
H 1.2425 -2.7624 1.1645
H -0.7884 -1.8823 2.1890
H -4.6376 0.7337 -1.3669
H -0.1963 3.4636 1.9200
H 0.6520 3.4429 0.4731

Vibrational wavenumbers, cm⁻¹: 25, 44, 57, 76, 104, 116, 154, 165, 167, 192, 224, 245, 279, 287, 319, 354, 403, 431, 449, 473, 493, 515, 548, 563, 577, 587, 654, 683, 709, 735, 755, 801, 820, 845, 903, 953, 986, 1015, 1041, 1104, 1124, 1129, 1186, 1191, 1203, 1220, 1225, 1276, 1313, 1384, 1419, 1426, 1479, 1496, 1500, 1507, 1565, 1588, 1604, 1700, 1774, 3068, 3152, 3186, 3190, 3220, 3534, 3642, 3782
Zero-point energy: 454 kJ/mol
Entropy at 298.15 K (vibrations below 60 cm^-1 counted as 60): 536.3 J/(mol K)
Rotational constants (GHz): 0.553, 0.400, 0.291

### COC(=O)/C=C/c1nnn[nH]1, C5H6N4O2

17
COC(=O)/C=C/c1nnn[nH]1
C -1.7518 1.8302 -2.8212
O -1.3495 0.6962 -2.0428
C -0.5741 0.9917 -0.9934
O -0.2279 2.1098 -0.7005
C -0.2046 -0.2343 -0.2504
C 0.5675 -0.1296 0.8344
C 0.9728 -1.2808 1.6164
N 0.6612 -2.5452 1.4078
N 1.2683 -3.2491 2.3928
N 1.9295 -2.4715 3.1839
N 1.7540 -1.2289 2.7093
H -2.3413 2.5112 -2.2134
H -2.3440 1.4277 -3.6339
H -0.8783 2.3536 -3.1999
H -0.5688 -1.1881 -0.6026
H 0.9057 0.8511 1.1451
H 2.1814 -0.4440 3.1683

Vibrational wavenumbers, cm⁻¹: 42, 80, 84, 113, 152, 214, 218, 291, 352, 355, 508, 586, 691, 702, 728, 772, 809, 897, 953, 1001, 1009, 1044, 1074, 1086, 1121, 1186, 1197, 1224, 1251, 1285, 1340, 1378, 1448, 1480, 1497, 1507, 1578, 1713, 1780, 3069, 3152, 3183, 3187, 3219, 3664
Zero-point energy: 324 kJ/mol
Entropy at 298.15 K (vibrations below 60 cm^-1 counted as 60): 420.9 J/(mol K)
Rotational constants (GHz): 4.849, 0.427, 0.393

### COC(=O)CC(=O)/C(=C\F)NC(=O)c1ccnc2cnccc12, C15H12FN3O4

35
COC(=O)CC(=O)/C(=C\F)NC(=O)c1ccnc2cnccc12
C -4.6923 4.2987 -0.2877
O -3.8080 3.8716 -1.3341
C -2.6949 3.2730 -0.9044
O -2.4189 3.0950 0.2530
C -1.8144 2.8817 -2.0670
C -0.6944 1.9760 -1.6240
O 0.4584 2.3628 -1.6534
C -0.9577 0.5865 -1.1508
C -2.1603 -0.0090 -1.1020
F -3.2585 0.6536 -1.4896
N 0.2303 -0.0394 -0.7633
C 0.3655 -1.2888 -0.2460
O -0.5751 -2.0404 -0.0501
C 1.7815 -1.6770 0.0504
C 2.7967 -1.3555 -0.8151
C 4.1200 -1.7650 -0.5302
N 4.4604 -2.4381 0.5419
C 3.4634 -2.7587 1.4120
C 3.8206 -3.4757 2.5843
N 2.9643 -3.8448 3.5044
C 1.6588 -3.5148 3.3069
C 1.1892 -2.8290 2.2185
C 2.1056 -2.4220 1.2198
H -4.1787 4.9813 0.3833
H -5.0441 3.4382 0.2744
H -5.5147 4.7949 -0.7885
H -1.3587 3.7819 -2.4760
H -2.4259 2.4187 -2.8379
H -2.3456 -1.0117 -0.7623
H 1.0342 0.5684 -0.8340
H 2.5993 -0.8119 -1.7291
H 4.9144 -1.5195 -1.2237
H 4.8646 -3.7284 2.7231
H 0.9780 -3.8362 4.0829
H 0.1374 -2.6162 2.1141

Vibrational wavenumbers, cm⁻¹: 15, 27, 34, 48, 61, 80, 97, 120, 129, 149, 166, 170, 176, 212, 219, 270, 278, 302, 316, 352, 373, 390, 411, 430, 453, 481, 518, 536, 565, 593, 612, 639, 657, 661, 681, 692, 745, 766, 792, 817, 830, 844, 852, 875, 884, 917, 927, 958, 969, 988, 1000, 1027, 1040, 1051, 1090, 1127, 1170, 1186, 1189, 1212, 1219, 1232, 1238, 1245, 1284, 1294, 1297, 1327, 1370, 1388, 1394, 1416, 1452, 1459, 1471, 1481, 1498, 1508, 1525, 1562, 1604, 1630, 1649, 1692, 1721, 1736, 1798, 3070, 3085, 3144, 3154, 3171, 3176, 3187, 3191, 3192, 3233, 3283, 3566
Zero-point energy: 677 kJ/mol
Entropy at 298.15 K (vibrations below 60 cm^-1 counted as 60): 619.5 J/(mol K)
Rotational constants (GHz): 0.639, 0.108, 0.101

### COC(=O)CC(=O)[C@]12CCCC[C@@]1(O)C[C@@H](CCO)N2, C14H23NO5

43
COC(=O)CC(=O)[C@]12CCCC[C@@]1(O)C[C@@H](CCO)N2
C -1.2404 0.5298 -4.1737
O -0.1298 0.8323 -3.3143
C -0.4465 1.5276 -2.2142
O -1.5647 1.8901 -1.9478
C 0.7683 1.8475 -1.3876
C 0.4974 1.7793 0.1014
O 0.7698 2.7216 0.8160
C -0.0941 0.4915 0.6743
C -1.5388 0.7658 1.1193
C -1.6467 1.7589 2.2785
C -0.5773 1.5233 3.3622
C 0.0371 0.1357 3.2319
C 0.7625 -0.0407 1.8989
O 2.0488 0.5636 1.9441
C 1.0102 -1.4978 1.5263
C 1.0298 -1.4871 0.0046
C 0.8671 -2.8509 -0.6392
C 0.9879 -2.8463 -2.1543
O -0.0588 -2.1404 -2.7949
N -0.0621 -0.5609 -0.3557
H -0.8288 -0.0782 -4.9697
H -1.9971 -0.0244 -3.6252
H -1.6718 1.4488 -4.5605
H 1.0904 2.8633 -1.6124
H 1.5718 1.1556 -1.6371
H -2.1241 1.1047 0.2651
H -1.9472 -0.2002 1.4300
H -1.5708 2.7762 1.8995
H -2.6446 1.6562 2.7061
H -1.0084 1.6463 4.3551
H 0.2072 2.2740 3.2679
H 0.7610 -0.0538 4.0254
H -0.7454 -0.6212 3.3225
H 1.9249 1.5167 2.0076
H 1.9310 -1.8572 1.9829
H 0.1784 -2.1211 1.8644
H 1.9706 -1.0380 -0.3324
H 1.6360 -3.5127 -0.2323
H -0.1030 -3.2712 -0.3552
H 0.9382 -3.8667 -2.5303
H 1.9622 -2.4347 -2.4419
H -0.0145 -1.2288 -2.4850
H -0.9361 -1.0763 -0.3201

Vibrational wavenumbers, cm⁻¹: 40, 52, 74, 76, 83, 106, 112, 136, 144, 163, 190, 202, 215, 221, 254, 279, 292, 318, 324, 360, 375, 401, 412, 425, 426, 479, 483, 507, 537, 543, 565, 592, 613, 637, 684, 695, 765, 781, 840, 843, 865, 877, 893, 908, 920, 933, 942, 961, 984, 1000, 1020, 1042, 1064, 1069, 1085, 1101, 1108, 1121, 1129, 1138, 1162, 1167, 1174, 1187, 1208, 1219, 1222, 1237, 1247, 1255, 1266, 1275, 1297, 1307, 1323, 1346, 1355, 1363, 1365, 1375, 1380, 1385, 1404, 1410, 1414, 1449, 1454, 1467, 1475, 1481, 1483, 1487, 1493, 1494, 1506, 1509, 1516, 1517, 1751, 1790, 2997, 3011, 3021, 3021, 3035, 3043, 3052, 3059, 3069, 3072, 3072, 3089, 3095, 3097, 3102, 3113, 3117, 3132, 3154, 3192, 3481, 3760, 3778
Zero-point energy: 976 kJ/mol
Entropy at 298.15 K (vibrations below 60 cm^-1 counted as 60): 596.4 J/(mol K)
Rotational constants (GHz): 0.489, 0.306, 0.228